## Electron affinities of radicals (calculated, isolated molecules, 298.15 K, from a machine-learned potential, ±2 kJ/mol)

| radical | anion | electron affinity (kJ/mol) |
| --- | --- | --- |
| COCC(C)(C)C[NH] | COCC(C)(C)C[NH-] | 83.5 |
| COC(C)(C)[CH]C#N | COC(C)(C)[CH-]C#N | 176.8 |
| [CH2]C(=O)CC(C)(C)OC | [CH2-]C(=O)CC(C)(C)OC | 195.0 |
| COC(C)(C)C[O] | COC(C)(C)C[O-] | 195.4 |
| COC(C)(C)CC[O] | COC(C)(C)CC[O-] | 196.1 |
| COC(C)(C)[CH]C(C)=O | COC(C)(C)[CH-]C(C)=O | 198.7 |
| COC(C)(C)[CH]C(=O)O | COC(C)(C)[CH-]C(=O)O | 201.6 |
| COC(C)(C)[CH]C=O | COC(C)(C)[CH-]C=O | 203.9 |
| COCC(C)(C)C([NH])=O | COCC(C)(C)C([NH-])=O | 285.4 |
| COC(C)(C)CC([O])=O | COC(C)(C)CC(=O)[O-] | 338.7 |